Distorted molecules, calculated positions (Å), relaxed positions (Å), forces (eV/Å, ±0.009) and work on the way back, half of force times distance (eV). Atoms in the order of the SMILES, hydrogens last

CO[C@@H]1[C@@H]2CCC[C@@H]21

atom x y z x0 y0 z0 Fx Fy Fz work
C1 0.39 -2.51 0.31 0.39 -2.49 0.27 0.67 1.86 -2.08 0.06
O2 0.05 -1.26 0.95 0.03 -1.28 0.92 -1.05 -1.83 0.09 0.03
C3 0.98 -0.30 0.75 0.99 -0.30 0.70 -0.05 -0.03 -1.68 0.04
C4 0.64 1.10 0.81 0.60 1.14 0.82 -1.45 2.17 0.68 0.08
C5 -0.83 1.52 0.78 -0.87 1.49 0.78 -1.02 -1.40 0.15 0.04
C6 -1.42 0.75 -0.44 -1.45 0.77 -0.45 -1.32 2.11 -0.67 0.04
C7 -0.28 0.57 -1.41 -0.26 0.55 -1.41 0.97 -0.78 0.11 0.02
C8 0.98 0.55 -0.54 0.98 0.55 -0.54 0.09 -0.25 0.25 0.00
H9 0.51 -2.34 -0.82 0.51 -2.33 -0.81 -0.12 -0.14 1.58 0.01
H10 -0.41 -3.19 0.43 -0.41 -3.20 0.44 -0.61 -0.52 0.50 0.01
H11 1.35 -2.90 0.66 1.33 -2.89 0.67 -0.04 -0.08 0.29 0.00
H12 1.93 -0.57 1.08 1.97 -0.56 1.09 1.61 -0.28 0.55 0.03
H13 1.26 1.79 1.36 1.27 1.79 1.35 0.39 -0.12 -0.07 0.00
H14 -1.41 1.23 1.67 -1.39 1.21 1.69 0.54 0.10 -0.20 0.00
H15 -0.97 2.59 0.67 -0.96 2.57 0.67 0.41 0.15 -0.16 0.00
H16 -2.27 1.35 -0.92 -2.24 1.35 -0.93 1.03 -0.58 0.56 0.01
H17 -1.86 -0.18 -0.19 -1.87 -0.18 -0.16 -0.13 -0.74 0.54 0.01
H18 -0.18 1.37 -2.12 -0.18 1.38 -2.12 -0.08 0.54 -0.26 0.00
H19 -0.36 -0.35 -1.99 -0.37 -0.36 -1.99 -0.16 -0.07 -0.02 0.00
H20 1.92 0.80 -0.99 1.93 0.78 -1.00 0.31 -0.12 -0.17 0.00

Sum of the work: 0.39 eV. Energy above the relaxed shape: 0.40 eV

CCC/C=C\c1ccc(F)cc1

atom x y z x0 y0 z0 Fx Fy Fz work
C1 3.34 0.31 -1.26 3.36 0.31 -1.24 2.24 -0.99 -0.32 0.02
C2 2.51 -0.65 -0.47 2.52 -0.68 -0.45 -0.07 -1.93 -0.16 0.03
C3 1.75 -0.01 0.66 1.73 0.00 0.67 -1.56 0.91 -0.58 0.02
C4 0.93 -0.96 1.46 0.91 -0.96 1.46 -1.01 -0.36 0.07 0.01
C5 -0.42 -1.11 1.45 -0.43 -1.09 1.46 0.50 1.36 -1.09 0.01
C6 -1.40 -0.32 0.62 -1.40 -0.33 0.66 1.22 -1.80 2.73 0.06
C7 -2.59 0.01 1.25 -2.62 0.05 1.24 -1.70 1.70 -1.56 0.07
C8 -3.56 0.75 0.50 -3.57 0.77 0.53 0.48 -0.65 1.46 0.01
C9 -3.28 1.10 -0.79 -3.30 1.09 -0.79 0.44 -0.38 -0.75 0.00
F10 -4.20 1.75 -1.52 -4.21 1.78 -1.49 -0.04 0.18 -0.01 0.00
C11 -2.09 0.70 -1.42 -2.12 0.71 -1.41 -0.41 0.26 0.07 0.01
C12 -1.16 -0.02 -0.68 -1.18 0.00 -0.68 -0.14 0.59 -1.63 0.01
H13 3.96 -0.19 -2.07 3.93 -0.19 -2.02 -0.89 0.39 0.82 0.03
H14 4.09 0.78 -0.61 4.07 0.83 -0.59 -0.38 0.11 -0.19 0.00
H15 2.76 1.06 -1.73 2.73 1.07 -1.71 -0.68 0.94 -0.46 0.01
H16 1.79 -1.22 -1.12 1.83 -1.20 -1.12 0.61 0.52 0.48 0.02
H17 3.17 -1.44 -0.01 3.16 -1.45 -0.02 -0.35 0.46 -0.46 0.00
H18 1.10 0.80 0.25 1.10 0.79 0.25 0.46 -0.56 0.35 0.00
H19 2.42 0.47 1.34 2.44 0.49 1.34 0.75 0.42 0.43 0.01
H20 1.46 -1.60 2.15 1.46 -1.62 2.13 0.18 -0.14 0.10 0.00
H21 -0.86 -1.79 2.14 -0.86 -1.81 2.15 -0.27 -0.59 0.53 0.01
H22 -2.83 -0.19 2.28 -2.81 -0.22 2.27 0.30 -0.35 0.22 0.01
H23 -4.51 1.05 0.96 -4.50 1.07 0.98 0.27 -0.08 -0.17 0.00
H24 -1.93 0.94 -2.46 -1.96 0.96 -2.45 -0.03 0.02 0.01 0.00
H25 -0.27 -0.36 -1.18 -0.27 -0.33 -1.17 0.07 -0.03 0.11 0.00

Sum of the work: 0.34 eV. Energy above the relaxed shape: 0.33 eV

CC(=O)[C@@H]1O[C@@H]1C1CCC1

atom x y z x0 y0 z0 Fx Fy Fz work
C1 -2.51 -0.45 1.52 -2.41 -0.39 1.65 15.42 4.80 6.40 1.33
C2 -1.34 -1.43 1.39 -1.32 -1.39 1.41 -4.21 -1.38 -2.66 -0.10
O3 -1.52 -2.53 0.85 -1.52 -2.51 0.98 0.09 0.54 0.70 0.05
C4 -0.06 -1.11 1.81 0.09 -1.00 1.76 4.89 3.59 0.70 0.55
O5 0.21 0.36 2.07 0.35 0.36 2.08 0.24 -1.41 0.73 0.02
C6 0.86 -0.12 0.92 0.90 -0.17 0.87 0.77 -2.95 3.10 0.01
C7 0.31 0.46 -0.26 0.41 0.36 -0.43 6.71 -1.05 -5.27 0.84
C8 0.70 -0.38 -1.68 0.85 -0.41 -1.71 6.37 0.44 1.15 0.45
C9 0.98 0.86 -2.54 1.00 0.96 -2.42 2.25 2.95 2.41 0.31
C10 1.43 1.70 -0.98 1.10 1.62 -1.02 -22.81 -6.80 -6.74 4.17
H11 -3.32 -0.71 1.38 -3.34 -0.77 1.25 -14.07 -5.20 -3.67 0.54
H12 -2.48 -0.30 2.68 -2.50 -0.24 2.72 -0.12 0.02 -1.54 -0.03
H13 -2.25 0.55 1.21 -2.15 0.58 1.22 -0.01 0.11 -0.42 0.00
H14 0.47 -1.77 2.53 0.60 -1.73 2.38 -0.39 0.44 -0.77 0.04
H15 2.05 -0.38 0.99 1.98 -0.31 0.92 -3.02 0.93 -0.26 0.15
H16 -0.67 0.27 -0.48 -0.67 0.49 -0.42 -3.29 1.52 0.41 0.18
H17 0.12 -1.09 -2.15 0.16 -1.14 -2.11 -1.73 -1.65 -0.30 0.00
H18 1.98 -1.06 -1.55 1.82 -0.88 -1.55 -3.75 1.94 -0.13 0.47
H19 1.92 1.11 -3.19 1.83 1.08 -3.10 -2.02 -1.44 0.78 0.15
H20 0.04 1.30 -2.95 0.07 1.24 -2.92 0.94 -0.18 0.39 0.03
H21 0.92 2.53 -0.85 0.62 2.58 -0.87 -2.01 3.86 0.16 0.40
H22 2.22 1.80 -0.80 2.13 1.68 -0.69 19.74 0.93 4.84 -0.68

Sum of the work: 8.88 eV. Energy above the relaxed shape: 8.95 eV

C=CC[C@@H](O)[C@H](O)c1ccc(Cl)cc1

atom x y z x0 y0 z0 Fx Fy Fz work
C1 -1.30 -3.37 -1.41 -1.30 -3.37 -1.41 0.00 0.00 0.01 0.00
C2 -0.62 -2.25 -1.17 -0.62 -2.25 -1.17 -0.03 -0.02 -0.01 0.00
C3 -1.26 -0.91 -0.96 -1.26 -0.91 -0.96 0.03 0.01 0.02 0.00
C4 -1.36 -0.54 0.52 -1.36 -0.54 0.52 -0.01 0.00 -0.01 0.00
O5 -2.10 -1.51 1.25 -2.10 -1.51 1.25 0.00 -0.01 0.00 0.00
C6 0.00 -0.33 1.21 0.00 -0.33 1.21 -0.01 0.00 0.02 0.00
O7 -0.24 -0.10 2.59 -0.24 -0.10 2.59 0.00 0.00 -0.01 0.00
C8 0.73 0.85 0.64 0.73 0.85 0.64 0.03 0.02 -0.02 0.00
C9 1.77 0.67 -0.27 1.77 0.67 -0.27 -0.03 -0.03 0.01 0.00
C10 2.42 1.76 -0.85 2.42 1.76 -0.85 0.00 -0.02 0.01 0.00
C11 2.01 3.04 -0.50 2.01 3.04 -0.50 0.01 0.17 0.00 0.00
Cl12 2.81 4.40 -1.21 2.81 4.40 -1.21 0.00 -0.02 -0.01 0.00
C13 0.99 3.25 0.41 0.99 3.25 0.41 -0.76 2.41 0.66 0.00
C14 0.35 2.15 0.98 0.35 2.15 0.98 -0.01 0.10 0.01 0.00
H15 -2.38 -3.35 -1.52 -2.38 -3.35 -1.52 0.01 0.00 0.00 0.00
H16 -0.81 -4.32 -1.53 -0.81 -4.32 -1.53 -0.01 0.02 0.00 0.00
H17 0.46 -2.31 -1.08 0.46 -2.31 -1.08 0.02 0.00 0.00 0.00
H18 -0.71 -0.13 -1.49 -0.71 -0.13 -1.49 -0.01 0.00 0.00 0.00
H19 -2.28 -0.93 -1.36 -2.28 -0.93 -1.36 -0.02 0.00 -0.01 0.00
H20 -1.92 0.39 0.62 -1.92 0.39 0.62 0.00 0.00 0.00 0.00
H21 -1.83 -2.38 0.92 -1.83 -2.38 0.92 0.00 0.00 0.00 0.00
H22 0.60 -1.23 1.08 0.60 -1.23 1.08 0.01 0.00 -0.01 0.00
H23 -0.95 -0.70 2.83 -0.95 -0.70 2.83 0.00 0.00 0.00 0.00
H24 2.10 -0.33 -0.52 2.10 -0.33 -0.52 0.00 0.00 0.00 0.00
H25 3.23 1.62 -1.55 3.23 1.62 -1.55 0.00 0.00 0.00 0.00
H26 0.67 4.35 0.70 0.70 4.25 0.67 0.78 -2.63 -0.69 0.15
H27 -0.43 2.30 1.71 -0.43 2.30 1.71 -0.02 0.00 0.02 0.00

Sum of the work: 0.15 eV. Energy above the relaxed shape: 0.17 eV